Calculated geometry and vibrations (isolated molecules, Å, at the energy minimum):

**c1ccc2c(c1)CC[C@@H](N[C@@]13CCCCS[C@@H]1CCC3)C2, C19H27NS**

Frequencies (harmonic, cm-1): 15, 42, 61, 69, 101, 123, 141, 157, 174, 200, 233, 249, 256, 263, 303, 315, 324, 367, 374, 401, 425, 442, 465, 491, 511, 514, 533, 580, 596, 623, 638, 670, 705, 717, 728, 748, 756, 766, 803, 806, 832, 839, 865, 886, 899, 912, 925, 937, 939, 946, 969, 995, 997, 1011, 1021, 1028, 1053, 1056, 1058, 1074, 1088, 1119, 1124, 1130, 1132, 1157, 1158, 1162, 1173, 1200, 1207, 1211, 1218, 1224, 1235, 1249, 1253, 1269, 1285, 1293, 1298, 1303, 1312, 1324, 1328, 1334, 1337, 1342, 1346, 1354, 1370, 1372, 1381, 1388, 1398, 1403, 1464, 1475, 1480, 1485, 1487, 1489, 1494, 1495, 1500, 1504, 1507, 1522, 1531, 1628, 1654, 3009, 3013, 3016, 3019, 3021, 3038, 3040, 3044, 3053, 3056, 3060, 3063, 3067, 3069, 3075, 3079, 3089, 3092, 3102, 3111, 3113, 3121, 3163, 3167, 3188, 3203, 3506
Zero-point energy: 11.636 eV
Entropy at 298.15 K (vibrations below 60 cm^-1 counted as 60): 578.5 J/(mol K)
Rotational constants (GHz): 0.672, 0.138, 0.128

48
c1ccc2c(c1)CC[C@@H](N[C@@]13CCCCS[C@@H]1CCC3)C2
C -5.4425 1.8108 1.9658
C -5.2213 0.6454 2.6951
C -3.9909 0.0112 2.6139
C -2.9641 0.5169 1.8119
C -3.1894 1.6823 1.0747
C -4.4307 2.3175 1.1645
C -2.1287 2.2441 0.1602
C -0.7361 1.6988 0.4522
C -0.7732 0.1762 0.5689
N 0.5247 -0.4806 0.7057
C 1.1694 -1.0031 -0.4934
C 1.4815 0.0628 -1.5698
C 2.3227 1.2594 -1.1097
C 3.8176 1.1627 -1.3972
C 4.4455 -0.1826 -1.0456
S 3.8711 -0.9246 0.4995
C 2.3973 -1.8235 -0.0452
C 2.6293 -2.9012 -1.1187
C 1.3019 -2.9939 -1.8990
C 0.3156 -2.1165 -1.1211
C -1.6340 -0.1939 1.7722
H -6.3959 2.3172 2.0215
H -6.0026 0.2357 3.3195
H -3.8147 -0.8963 3.1783
H -4.5990 3.2227 0.5938
H -2.1331 3.3335 0.2255
H -2.3931 1.9990 -0.8736
H -0.3629 2.1090 1.3969
H -0.0483 2.0142 -0.3303
H -1.2524 -0.2218 -0.3303
H 1.1717 0.0972 1.2299
H 1.9558 -0.4165 -2.4319
H 0.5142 0.4213 -1.9308
H 1.9487 2.1671 -1.5875
H 2.1842 1.4078 -0.0387
H 4.3270 1.9560 -0.8477
H 4.0024 1.3476 -2.4592
H 4.2760 -0.9060 -1.8417
H 5.5254 -0.0840 -0.9420
H 2.0795 -2.3110 0.8789
H 3.4549 -2.6483 -1.7808
H 2.8947 -3.8416 -0.6395
H 0.9440 -4.0177 -1.9875
H 1.4301 -2.6138 -2.9123
H -0.1394 -2.6831 -0.3063
H -0.4850 -1.7316 -1.7533
H -1.0632 0.0493 2.6747
H -1.7847 -1.2740 1.7894

**c1ccc2c(c1)CC[C@@H](N[C@]13CCCCS[C@@H]1CCC3)C2, C19H27NS**

Frequencies (harmonic, cm-1): 28, 34, 65, 89, 112, 119, 132, 149, 179, 212, 237, 253, 261, 281, 298, 308, 354, 380, 387, 425, 431, 438, 469, 485, 507, 524, 557, 590, 596, 628, 665, 676, 708, 736, 740, 758, 776, 799, 810, 819, 832, 851, 876, 884, 895, 904, 926, 931, 948, 970, 977, 995, 998, 1007, 1015, 1018, 1036, 1040, 1059, 1064, 1089, 1102, 1116, 1131, 1138, 1145, 1146, 1169, 1172, 1184, 1209, 1212, 1213, 1225, 1236, 1247, 1259, 1260, 1270, 1286, 1289, 1308, 1312, 1329, 1335, 1343, 1348, 1349, 1358, 1372, 1373, 1385, 1388, 1394, 1395, 1410, 1471, 1476, 1485, 1486, 1489, 1490, 1493, 1494, 1503, 1506, 1514, 1532, 1546, 1630, 1654, 2966, 3019, 3020, 3027, 3030, 3031, 3034, 3044, 3049, 3057, 3058, 3060, 3064, 3071, 3072, 3076, 3077, 3086, 3100, 3103, 3116, 3125, 3161, 3164, 3187, 3202, 3469
Zero-point energy: 11.653 eV
Entropy at 298.15 K (vibrations below 60 cm^-1 counted as 60): 571.3 J/(mol K)
Rotational constants (GHz): 0.521, 0.183, 0.179

48
c1ccc2c(c1)CC[C@@H](N[C@]13CCCCS[C@@H]1CCC3)C2
C 1.1471 4.7799 -1.6480
C 1.4456 4.0045 -2.7645
C 1.6987 2.6495 -2.6070
C 1.6593 2.0451 -1.3488
C 1.3585 2.8226 -0.2279
C 1.1059 4.1859 -0.3951
C 1.2584 2.2126 1.1477
C 1.8883 0.8297 1.2348
C 1.4598 -0.0544 0.0659
N 0.0099 -0.1848 -0.0509
C -0.7255 -1.0333 0.8915
C 0.0365 -2.2751 1.3537
C 0.3357 -3.3121 0.2712
C -0.8844 -4.1522 -0.1241
C -1.6218 -3.6997 -1.3773
S -2.0677 -1.9384 -1.4762
C -2.0910 -1.3715 0.2376
C -2.8969 -0.0630 0.3067
C -2.3119 0.7132 1.5042
C -1.2268 -0.2006 2.0837
C 1.9814 0.5762 -1.2205
H 0.9468 5.8368 -1.7538
H 1.4784 4.4521 -3.7478
H 1.9280 2.0416 -3.4739
H 0.8718 4.7853 0.4765
H 0.2018 2.1467 1.4123
H 1.7237 2.8814 1.8743
H 1.6455 0.3617 2.1896
H 2.9778 0.9158 1.1977
H 1.9541 -1.0287 0.1772
H -0.1994 -0.5177 -0.9865
H 0.9699 -1.9551 1.8226
H -0.5430 -2.7584 2.1459
H 0.7506 -2.8247 -0.6156
H 1.1122 -3.9791 0.6483
H -1.5818 -4.1922 0.7150
H -0.5780 -5.1846 -0.3057
H -2.5306 -4.2877 -1.4989
H -0.9971 -3.8723 -2.2541
H -2.5762 -2.1312 0.8524
H -2.7669 0.5026 -0.6155
H -3.9591 -0.2761 0.4115
H -3.0703 0.9554 2.2470
H -1.8773 1.6482 1.1579
H -1.6638 -0.8826 2.8181
H -0.4284 0.3447 2.5824
H 1.5851 0.0380 -2.0856
H 3.0670 0.4461 -1.2479

**c1ccc2c(c1)CC[C@@H](N[C@]13CCCCS[C@H]1CCC3)C2, C19H27NS**

Frequencies (harmonic, cm-1): 17, 31, 59, 68, 106, 126, 146, 175, 183, 214, 232, 253, 274, 291, 295, 332, 349, 377, 394, 409, 438, 441, 476, 483, 502, 516, 539, 582, 591, 628, 685, 696, 719, 736, 738, 757, 766, 778, 820, 822, 844, 856, 860, 882, 888, 896, 915, 926, 942, 954, 976, 988, 998, 1000, 1008, 1013, 1042, 1048, 1054, 1059, 1091, 1100, 1108, 1124, 1134, 1141, 1153, 1171, 1173, 1180, 1207, 1209, 1211, 1216, 1232, 1245, 1260, 1261, 1270, 1280, 1288, 1296, 1309, 1326, 1333, 1335, 1339, 1352, 1358, 1365, 1372, 1375, 1388, 1390, 1395, 1396, 1462, 1474, 1479, 1482, 1485, 1488, 1489, 1490, 1494, 1496, 1505, 1513, 1529, 1626, 1653, 3009, 3018, 3019, 3028, 3029, 3032, 3035, 3041, 3051, 3058, 3059, 3062, 3067, 3068, 3075, 3076, 3085, 3087, 3095, 3097, 3111, 3119, 3162, 3166, 3188, 3203, 3497
Zero-point energy: 11.641 eV
Entropy at 298.15 K (vibrations below 60 cm^-1 counted as 60): 571.8 J/(mol K)
Rotational constants (GHz): 0.479, 0.193, 0.165

48
c1ccc2c(c1)CC[C@@H](N[C@]13CCCCS[C@H]1CCC3)C2
C -3.1407 2.6273 -2.7289
C -3.3072 1.2736 -3.0086
C -2.2399 0.4049 -2.8357
C -0.9965 0.8617 -2.3903
C -0.8315 2.2202 -2.0984
C -1.9138 3.0867 -2.2745
C 0.4690 2.7605 -1.5505
C 1.6306 1.7830 -1.6776
C 1.1948 0.3833 -1.2474
N 0.6970 0.4220 0.1319
C 1.0754 -0.6869 1.0241
C 0.6812 -2.0700 0.4920
C -0.8228 -2.3453 0.3790
C -1.4116 -3.0782 1.5816
C -1.4754 -2.2641 2.8637
S 0.1104 -1.6899 3.5158
C 0.4364 -0.3075 2.3873
C 1.4763 0.6135 3.0258
C 2.7946 -0.0898 2.7165
C 2.6058 -0.6147 1.2839
C 0.1511 -0.1107 -2.2487
H -3.9628 3.3168 -2.8608
H -4.2604 0.9008 -3.3559
H -2.3642 -0.6502 -3.0484
H -1.7834 4.1379 -2.0481
H 0.7075 3.7022 -2.0471
H 0.3241 2.9925 -0.4929
H 1.9780 1.7430 -2.7136
H 2.4631 2.1181 -1.0579
H 2.0570 -0.2837 -1.2822
H -0.3125 0.5127 0.1195
H 1.1333 -2.8285 1.1334
H 1.1532 -2.1825 -0.4872
H -1.0055 -2.9595 -0.5054
H -1.3746 -1.4140 0.2101
H -0.8294 -3.9844 1.7638
H -2.4299 -3.3968 1.3412
H -2.1159 -1.3883 2.7343
H -1.9052 -2.8644 3.6657
H -0.5207 0.1974 2.2365
H 1.2988 0.7712 4.0881
H 1.4383 1.5753 2.5143
H 3.6564 0.5686 2.8102
H 2.9391 -0.9214 3.4076
H 3.0575 0.0722 0.5697
H 3.0763 -1.5876 1.1448
H 0.6331 -0.2387 -3.2229
H -0.2346 -1.0884 -1.9577

**C#CC/C=C/CO[C@@H](C=C)CCO, C11H16O2**

Frequencies (harmonic, cm-1): 28, 34, 62, 64, 79, 109, 119, 174, 199, 224, 234, 249, 287, 324, 326, 378, 402, 491, 515, 545, 576, 643, 652, 684, 716, 731, 848, 870, 903, 935, 952, 961, 988, 1001, 1004, 1022, 1048, 1067, 1089, 1107, 1128, 1161, 1176, 1241, 1242, 1255, 1273, 1291, 1312, 1321, 1332, 1356, 1367, 1388, 1399, 1433, 1459, 1464, 1472, 1474, 1516, 1520, 1693, 1735, 2178, 2980, 2982, 2987, 3021, 3035, 3041, 3066, 3094, 3094, 3141, 3156, 3164, 3179, 3236, 3464, 3774
Zero-point energy: 6.710 eV
Entropy at 298.15 K (vibrations below 60 cm^-1 counted as 60): 518.0 J/(mol K)
Rotational constants (GHz): 1.190, 0.359, 0.292

29
C#CC/C=C/CO[C@@H](C=C)CCO
C -1.1857 0.3635 5.3156
C -1.6783 0.5681 4.2350
C -2.2609 0.8170 2.9195
C -1.3820 0.4265 1.7614
C -0.1752 -0.1203 1.8736
C 0.6919 -0.5051 0.7224
O 0.1200 -0.0604 -0.4911
C 0.8740 -0.4390 -1.6443
C 0.7403 -1.9083 -1.9046
C 1.7707 -2.7472 -1.9854
C 0.3556 0.3916 -2.8071
C 0.4749 1.8910 -2.5770
O -0.4766 2.3886 -1.6564
H -0.7645 0.1896 6.2741
H -3.2105 0.2823 2.8448
H -2.5082 1.8779 2.8377
H -1.7981 0.6142 0.7798
H 0.2366 -0.3171 2.8570
H 1.6886 -0.0617 0.8436
H 0.8252 -1.5924 0.7015
H 1.9309 -0.1955 -1.4698
H -0.2748 -2.2661 -2.0405
H 1.6305 -3.7969 -2.1990
H 2.7864 -2.3999 -1.8444
H 0.9281 0.1131 -3.6942
H -0.6905 0.1396 -2.9943
H 1.4942 2.1293 -2.2484
H 0.3009 2.4211 -3.5118
H -0.4435 1.7964 -0.8977

**B(CCc1ccccc1)C1CCC1, C12H17B**

Frequencies (harmonic, cm-1): 29, 42, 51, 95, 114, 156, 178, 228, 262, 343, 352, 387, 410, 501, 550, 622, 629, 653, 712, 765, 782, 790, 818, 855, 862, 863, 906, 923, 936, 946, 960, 987, 990, 1004, 1005, 1008, 1019, 1050, 1051, 1086, 1113, 1138, 1159, 1172, 1184, 1198, 1200, 1226, 1235, 1247, 1256, 1279, 1286, 1322, 1339, 1353, 1366, 1395, 1436, 1486, 1488, 1489, 1499, 1516, 1532, 1630, 1653, 2555, 2979, 3038, 3047, 3050, 3055, 3070, 3074, 3088, 3103, 3108, 3131, 3167, 3173, 3186, 3194, 3207
Zero-point energy: 7.088 eV
Entropy at 298.15 K (vibrations below 60 cm^-1 counted as 60): 467.8 J/(mol K)
Rotational constants (GHz): 1.193, 0.552, 0.452

30
B(CCc1ccccc1)C1CCC1
B -0.9525 -0.6195 1.3245
C 0.0399 0.2227 2.1987
C 0.1441 1.7012 1.7912
C 0.6417 1.8267 0.3763
C 1.9903 1.6180 0.0802
C 2.4459 1.6454 -1.2322
C 1.5557 1.8823 -2.2758
C 0.2121 2.0983 -1.9940
C -0.2388 2.0704 -0.6773
C -0.6389 -2.0651 0.8775
C -1.7744 -2.9018 0.2412
C -1.4703 -2.2579 -1.1270
C -0.0922 -1.8190 -0.5935
H -1.9535 -0.0902 0.9241
H -0.3461 0.1587 3.2266
H 1.0344 -0.2309 2.2278
H 0.8138 2.2364 2.4667
H -0.8390 2.1677 1.8692
H 2.6873 1.4291 0.8873
H 3.4940 1.4829 -1.4417
H 1.9083 1.9033 -3.2971
H -0.4863 2.2888 -2.7969
H -1.2873 2.2334 -0.4640
H 0.0584 -2.5959 1.5250
H -2.7766 -2.7686 0.6452
H -1.5331 -3.9641 0.2405
H -2.1080 -1.3967 -1.3171
H -1.4812 -2.9060 -2.0002
H 0.6982 -2.5308 -0.8248
H 0.2543 -0.8188 -0.8602

**C=C[C@@H](CC)C[C@@H](C=C)C(F)(F)F, C10H15F3**

Frequencies (harmonic, cm-1): 25, 58, 65, 76, 81, 83, 127, 210, 217, 231, 241, 294, 321, 332, 364, 404, 410, 472, 548, 566, 585, 655, 692, 731, 781, 824, 882, 884, 940, 941, 951, 980, 1010, 1021, 1029, 1042, 1076, 1099, 1124, 1150, 1167, 1211, 1220, 1257, 1286, 1292, 1308, 1317, 1326, 1339, 1362, 1377, 1382, 1405, 1422, 1466, 1468, 1493, 1498, 1514, 1514, 1689, 1697, 3027, 3038, 3043, 3044, 3070, 3073, 3096, 3117, 3120, 3135, 3143, 3146, 3158, 3232, 3241
Zero-point energy: 6.337 eV
Entropy at 298.15 K (vibrations below 60 cm^-1 counted as 60): 507.9 J/(mol K)
Rotational constants (GHz): 1.037, 0.495, 0.415

28
C=C[C@@H](CC)C[C@@H](C=C)C(F)(F)F
C 0.9952 -2.3239 1.0507
C 1.2779 -1.1055 0.5908
C 0.4470 0.1134 0.8650
C 1.1953 1.1265 1.7447
C 2.4414 1.7374 1.1152
C -0.0267 0.7564 -0.4411
C -0.9859 -0.1469 -1.2246
C -2.2839 -0.3516 -0.5008
C -2.7172 -1.5392 -0.0854
C -1.2409 0.4309 -2.6000
F -1.8162 1.6414 -2.5387
F -0.1034 0.5736 -3.2945
F -2.0452 -0.3498 -3.3278
H 1.6303 -3.1713 0.8357
H 0.1166 -2.4993 1.6588
H 2.1620 -0.9670 -0.0246
H -0.4346 -0.2104 1.4244
H 1.4670 0.6276 2.6766
H 0.4980 1.9257 2.0082
H 3.1701 0.9743 0.8439
H 2.9250 2.4162 1.8159
H 2.2015 2.3077 0.2188
H -0.5267 1.7026 -0.2191
H 0.8339 0.9875 -1.0700
H -0.5136 -1.1163 -1.3956
H -2.8691 0.5398 -0.3025
H -3.6514 -1.6402 0.4473
H -2.1463 -2.4393 -0.2712